**Calculated bond dissociation enthalpies (isolated molecules, 298.15 K, machine-learned potential, ±0.02 eV)**

O=CC(COC(F)(F)F)C1CCC1:

| bond | radicals formed | bond dissociation enthalpy (eV) |
| --- | --- | --- |
| C-F | O=CC(CO[C](F)F)C1CCC1 + [F] (fluorine atom) | 5.551 |
| C-O | [O]CC(C=O)C1CCC1 + F[C](F)F | 4.545 |
| C-H | O=CC(COC(F)(F)F)C1[CH]CC1 + [H] (hydrogen atom) | 4.370 |
| C-H | O=CC(COC(F)(F)F)C1C[CH]C1 + [H] (hydrogen atom) | 4.348 |
| C-H | O=CC([CH]OC(F)(F)F)C1CCC1 + [H] (hydrogen atom) | 4.282 |
| C-O | [CH2]C(C=O)C1CCC1 + [O]C(F)(F)F | 4.253 |
| C-H | O=CC(COC(F)(F)F)[C]1CCC1 + [H] (hydrogen atom) | 4.227 |
| C-H | O=C[C](COC(F)(F)F)C1CCC1 + [H] (hydrogen atom) | 3.854 |
| C-H | O=[C]C(COC(F)(F)F)C1CCC1 + [H] (hydrogen atom) | 3.854 |
| C-C | O=C[CH]COC(F)(F)F + [CH]1CCC1 | 3.570 |
| C-C | [CH]=O (formyl radical) + FC(F)(F)OC[CH]C1CCC1 | 3.518 |
| C-C | O=C[CH]C1CCC1 + [CH2]OC(F)(F)F | 3.432 |

CCCOC(=O)c1cccc(C(F)(F)F)c1:

| bond | radicals formed | bond dissociation enthalpy (eV) |
| --- | --- | --- |
| C-F | CCCOC(=O)c1cccc([C](F)F)c1 + [F] (fluorine atom) | 5.176 |
| C-H | CCCOC(=O)c1[c]c(C(F)(F)F)ccc1 + [H] (hydrogen atom) | 4.990 |
| C-H | CCCOC(=O)c1[c]ccc(C(F)(F)F)c1 + [H] (hydrogen atom) | 4.957 |
| C-H | CCCOC(=O)c1cc[c]c(C(F)(F)F)c1 + [H] (hydrogen atom) | 4.957 |
| C-H | CCCOC(=O)c1c[c]cc(C(F)(F)F)c1 + [H] (hydrogen atom) | 4.926 |
| C-C | CCCOC(=O)c1c[c]ccc1 + F[C](F)F | 4.782 |
| C-C | CCCO[C]=O + FC(F)(F)c1c[c]ccc1 | 4.665 |
| C-H | [CH2]CCOC(=O)c1cccc(C(F)(F)F)c1 + [H] (hydrogen atom) | 4.416 |
| C-O | CCC[O] + O=[C]c1cccc(C(F)(F)F)c1 | 4.401 |
| C-H | C[CH]COC(=O)c1cccc(C(F)(F)F)c1 + [H] (hydrogen atom) | 4.315 |
| C-H | CC[CH]OC(=O)c1cccc(C(F)(F)F)c1 + [H] (hydrogen atom) | 4.258 |
| C-C | [CH3] (methyl radical) + [CH2]COC(=O)c1cccc(C(F)(F)F)c1 | 3.956 |
| C-O | [CH2]CC + [O]C(=O)c1cccc(C(F)(F)F)c1 | 3.955 |
| C-C | [CH2]C (ethyl radical) + [CH2]OC(=O)c1cccc(C(F)(F)F)c1 | 3.883 |

CC(=O)NCC(=O)C=CCN(C)C:

| bond | radicals formed | bond dissociation enthalpy (eV) |
| --- | --- | --- |
| C-H | CC(=O)NCC(=O)[C]=CCN(C)C + [H] (hydrogen atom) | 4.759 |
| N-H | CC(=O)[N]CC(=O)C=CCN(C)C + [H] (hydrogen atom) | 4.728 |
| C-H | CC(=O)NCC(=O)C=[C]CN(C)C + [H] (hydrogen atom) | 4.709 |
| C-C | CC(=O)NC[C]=O + [CH]=CCN(C)C | 4.324 |
| C-H | [CH2]C(=O)NCC(=O)C=CCN(C)C + [H] (hydrogen atom) | 4.269 |
| C-N | C[C]=O (acetyl radical) + CN(C)CC=CC(=O)C[NH] | 4.230 |
| C-C | [CH]=CC(=O)CNC(C)=O + [CH2]N(C)C | 4.078 |
| C-H | [CH2]N(C)CC=CC(=O)CNC(C)=O + [H] (hydrogen atom) | 4.036 |
| C-N | CC([NH])=O + [CH2]C(=O)C=CCN(C)C | 3.969 |
| C-C | [CH3] (methyl radical) + CN(C)CC=CC(=O)CN[C]=O | 3.859 |
| C-H | CC(=O)N[CH]C(=O)C=CCN(C)C + [H] (hydrogen atom) | 3.492 |
| C-N | C[N]CC=CC(=O)CNC(C)=O + [CH3] (methyl radical) | 3.445 |
| C-C | [CH2]NC(C)=O + CN(C)CC=C[C]=O | 3.415 |
| C-H | CC(=O)NCC(=O)C=C[CH]N(C)C + [H] (hydrogen atom) | 3.072 |
| C-N | [CH2]C=CC(=O)CNC(C)=O + C[N]C | 2.694 |

CC(=O)CC(=O)C(=O)CCCl:

| bond | radicals formed | bond dissociation enthalpy (eV) |
| --- | --- | --- |
| C-H | CC(=O)CC(=O)C(=O)C[CH]Cl + [H] (hydrogen atom) | 4.239 |
| C-H | [CH2]C(=O)CC(=O)C(=O)CCCl + [H] (hydrogen atom) | 4.186 |
| C-H | CC(=O)[CH]C(=O)C(=O)CCCl + [H] (hydrogen atom) | 4.036 |
| C-H | CC(=O)CC(=O)C(=O)[CH]CCl + [H] (hydrogen atom) | 3.988 |
| C-C | [CH3] (methyl radical) + O=[C]CC(=O)C(=O)CCCl | 3.749 |
| C-Cl | [CH2]CC(=O)C(=O)CC(C)=O + [Cl] (chlorine atom) | 3.634 |
| C-C | CC(=O)CC(=O)[C]=O + [CH2]CCl | 3.582 |
| C-C | [CH2]C(=O)C(=O)CC(C)=O + [CH2]Cl | 3.526 |
| C-C | [CH2]C(C)=O + O=[C]C(=O)CCCl | 3.417 |
| C-C | C[C]=O (acetyl radical) + [CH2]C(=O)C(=O)CCCl | 3.309 |
| C-C | CC(=O)C[C]=O + O=[C]CCCl | 3.269 |

COc1cncnc1:

| bond | radicals formed | bond dissociation enthalpy (eV) |
| --- | --- | --- |
| C-H | COc1cn[c]nc1 + [H] (hydrogen atom) | 4.771 |
| C-H | COc1[c]ncnc1 + [H] (hydrogen atom) | 4.554 |
| C-O | C[O] (methoxy radical) + [c]1cncnc1 | 4.412 |
| C-H | [CH2]Oc1cncnc1 + [H] (hydrogen atom) | 4.264 |
| C-O | [CH3] (methyl radical) + [O]c1cncnc1 | 2.918 |

CC(C)CC(=O)NCC(N)=O:

| bond | radicals formed | bond dissociation enthalpy (eV) |
| --- | --- | --- |
| N-H | CC(C)CC(=O)NCC([NH])=O + [H] (hydrogen atom) | 4.949 |
| N-H | CC(C)CC(=O)[N]CC(N)=O + [H] (hydrogen atom) | 4.736 |
| C-N | CC(C)CC(=O)NC[C]=O + [NH2] (amino radical) | 4.438 |
| C-H | [CH2]C(C)CC(=O)NCC(N)=O + [H] (hydrogen atom) | 4.416 |
| C-H | C[C](C)CC(=O)NCC(N)=O + [H] (hydrogen atom) | 4.230 |
| C-N | CC(C)C[C]=O + [NH]CC(N)=O | 4.196 |
| C-N | CC(C)CC([NH])=O + [CH2]C(N)=O | 4.117 |
| C-H | CC(C)[CH]C(=O)NCC(N)=O + [H] (hydrogen atom) | 4.114 |
| C-C | [CH2]C(C)C + NC(=O)CN[C]=O | 3.910 |
| C-C | [CH3] (methyl radical) + C[CH]CC(=O)NCC(N)=O | 3.886 |
| C-C | C[CH]C (isopropyl radical) + [CH2]C(=O)NCC(N)=O | 3.702 |
| C-H | CC(C)CC(=O)N[CH]C(N)=O + [H] (hydrogen atom) | 3.700 |
| C-C | [CH2]NC(=O)CC(C)C + N[C]=O | 3.597 |

C=COCC=CS(C)(=O)=O:

| bond | radicals formed | bond dissociation enthalpy (eV) |
| --- | --- | --- |
| C-H | [CH]=COCC=CS(C)(=O)=O + [H] (hydrogen atom) | 4.894 |
| C-H | C=COCC=[C]S(C)(=O)=O + [H] (hydrogen atom) | 4.884 |
| C-H | C=[C]OCC=CS(C)(=O)=O + [H] (hydrogen atom) | 4.800 |
| C-H | C=COC[C]=CS(C)(=O)=O + [H] (hydrogen atom) | 4.783 |
| C-H | [CH2]S(=O)(=O)C=CCOC=C + [H] (hydrogen atom) | 4.523 |
| C-O | [CH]=C (vinyl radical) + CS(=O)(=O)C=CC[O] | 4.402 |
| C-C | [CH2]OC=C + [CH]=CS(C)(=O)=O | 4.352 |
| C-S | [CH]=CCOC=C + C[S](=O)=O | 3.567 |
| C-H | C=CO[CH]C=CS(C)(=O)=O + [H] (hydrogen atom) | 3.540 |
| C-S | C=COCC=C[S](=O)=O + [CH3] (methyl radical) | 3.129 |
| C-O | C=C[O] + [CH2]C=CS(C)(=O)=O | 2.216 |